Bond dissociation enthalpies of C#Cn1ccc(=O)cc1 (computed, isolated molecules, 298.15 K, ±0.5 kcal/mol):

bond: radicals formed; bond dissociation enthalpy (kcal/mol)
C-H: [C]#Cn1ccc(=O)cc1 + [H] (hydrogen atom); 122.8
C-H: C#Cn1c[c]c(=O)cc1 + [H] (hydrogen atom); 116.1
C-H: C#Cn1[c]cc(=O)cc1 + [H] (hydrogen atom); 113.7
C-N: [C]#C + O=C1C=C[N]C=C1; 103.7